Geometry (computed, gas phase, Å, at the energy minimum)

43
C13H20BFN2O5Si
C -1.1263 -1.8815 2.7795
O 2.1995 3.8073 -1.0960
H -0.2948 -3.3051 -1.7474
H -2.2387 -2.2236 -1.0639
C 3.4369 4.2497 -1.6401
H 3.6161 3.7972 -2.6137
O 2.9911 1.6050 -1.2490
H -2.1701 4.9590 0.1810
C -2.2844 -2.4533 0.0014
H -3.2424 -2.0853 0.3685
H 1.4269 -5.9663 2.7924
C 0.4746 0.7113 0.1227
H 0.8212 -2.6111 -2.8695
H 1.3547 0.0918 0.1933
H -2.0315 -1.3706 3.1102
H 0.1382 -4.5966 0.1327
C -1.7709 2.3392 -0.0184
C -1.8545 1.0111 0.4137
C 1.2495 -2.1936 -0.9319
N 1.2085 -4.3692 1.8585
C 0.6786 -3.9187 0.7909
H -2.2748 -3.5373 0.1321
H -1.2134 -2.9385 3.0319
H -2.5140 4.4498 -1.4902
C -0.5295 2.8220 -0.4186
H 3.3780 5.3290 -1.7428
H 4.2627 3.9904 -0.9800
H -3.8524 4.7860 -0.3691
O 0.9562 -5.7441 1.9863
Si -0.9007 -1.6356 0.9520
H 1.5244 -2.0281 1.1469
H -0.2827 -1.4700 3.3339
C 0.6090 2.0058 -0.3637
N 0.5623 -2.8169 -1.9217
H 2.7612 0.6711 -1.1879
O -2.9309 3.0390 -0.0251
C 0.7744 -2.4599 0.4827
O 2.1998 -1.4676 -1.1800
C -2.8479 4.3864 -0.4535
B 1.9978 2.4754 -0.9170
H -0.4290 3.8321 -0.7873
F -3.0700 0.5460 0.7618
C -0.7626 0.1683 0.4947
SMILES: COB(O)c1cc(OC)c(F)c([Si](C)(C)[C@@H](/C=N/O)C(N)=O)c1

24
C8H14O2
C 0.7934 1.6785 0.9759
H -1.7684 1.4628 -0.0163
H 2.0112 3.2849 0.1962
H -2.1155 -3.3022 0.0529
C 1.8874 2.2139 0.0538
H 0.5718 -2.4838 1.3562
C 0.5343 0.2289 0.7016
H -0.1050 2.2766 0.8298
O 1.5599 2.0363 -1.3194
H -0.6947 -1.9139 -1.4135
C -0.6116 -1.7050 -0.3536
H 1.1191 1.8191 2.0088
H -2.4300 0.0452 -0.8206
C -1.4795 -2.5704 0.5264
H 1.2789 -0.4657 1.0784
H 1.5958 1.0918 -1.4980
H -0.3736 1.6643 -1.8389
C -0.4673 -0.2588 -0.0442
O -1.1407 1.0907 -1.9590
C -1.5208 0.6251 -0.6719
H 2.8412 1.7288 0.2764
C 0.0108 -2.7788 0.4828
H 0.3869 -3.6556 -0.0211
H -1.8836 -2.1126 1.4171
SMILES: OCC/C=C(\CO)C1CC1